# Computed heats of reaction (isolated molecules, 298.15 K, machine-learned potential, ±3 kJ/mol)

reaction: ΔH (kJ/mol); ΔG (kJ/mol)
CC(=O)c1cc(CO)cc(C(C)=O)c1 -> CC(=O)c1cc(C=O)cc(C(C)=O)c1 + hydrogen ([H][H]): 61; 26
CC(=O)c1cc(CO)cc(C(C)=O)c1 + hydrogen cyanide (C#N) -> CC(=O)c1cc(CO)cc(C(C)(O)C#N)c1: -30; 18
CC(=O)c1cc(CO)cc(C(C)=O)c1 + hydroxylamine (NO) -> CC(=O)c1cc(CO)cc(C(C)=NO)c1 + water (O): -43; -36
CC(=O)c1cc(CO)cc(C(C)=O)c1 + chlorine (ClCl) -> CC(=O)c1cc(CO)cc(C(C)=O)c1Cl + hydrogen chloride (Cl): -82; -79
CC(=O)c1cc(CO)cc(C(C)=O)c1 + hydrogen ([H][H]) -> CC(=O)c1cc(CO)cc(C(C)O)c1: -51; -14
CC(=O)c1cc(CO)cc(C(C)=O)c1 + nitric acid (O[N+](=O)[O-]) -> CC(=O)c1cc(CO)cc(C(C)=O)c1[N+](=O)[O-] + water (O): -76; -70
CC(=O)c1cc(CO)cc(C(C)=O)c1 + methane (C) -> CC(=O)c1cc(C)cc(C(C)=O)c1 + methanol (CO): 19; 9
CC(=O)c1cc(CO)cc(C(C)=O)c1 + water (O) -> CC(=O)c1cc(CO)cc(C(C)(O)O)c1: -13; 37